Calculated bonds broken and formed (isolated molecules, 298.15 K, bond dissociation enthalpies in kcal/mol, machine-learned potential, ±0.5 kcal/mol)

C#CCOc1cccc(Br)c1 + hydrogen ([H][H]) -> COc1cccc(Br)c1 + acetylene (C#C): ΔH -7.1 kcal/mol
  broken: C-C in C#CCOc1cccc(Br)c1 120.0, H-H in hydrogen ([H][H]) 104.1
  formed: C-H in COc1cccc(Br)c1 98.0, C-H in acetylene (C#C) 133.2